## Proton affinities (computed, isolated molecules, 298.15 K, from a machine-learned potential, ±0.5 kcal/mol)

### COc1ccc(C(C)OS(C)(=O)=O)cc1

ion formed: atom | proton affinity (kcal/mol)
- COc1ccc(C(C)OS(C)(=O)=[OH+])cc1: O | 201.5
- C[OH+]c1ccc(C(C)OS(C)(=O)=O)cc1: O | 188.1

### CP(C)CCOS(C)(=O)=O

- C[PH+](C)CCOS(C)(=O)=O: P | 231.4

### CS(=O)(=O)OCCB(O)O

- CS(=O)(=O)[OH+]CCB(O)O: O | 192.6
- CS(=O)(=O)OCCB(O)[OH2+]: O | 189.2
- CS(=O)(=[OH+])OCCB(O)O: O | 189.1

### CS(=O)(=O)OCCBr

- CS(=O)(=[OH+])OCCBr: O | 193.8
- CS(=O)(=O)[OH+]CCBr: O | 178.4

### CS(=O)(=O)OCCC1CCC1

- CS(=O)(=[OH+])OCCC1CCC1: O | 193.3
- CS(=O)(=O)[OH+]CCC1CCC1: O | 183.0

### CS(=O)(=O)OCCCC#N

- CS(=O)(=[OH+])OCCCC#N: O | 200.7
- CS(=O)(=O)OCCCC#[NH+]: N | 194.2
- CS(=O)(=O)[OH+]CCCC#N: O | 180.3